**Computed effects of one substituent (isolated molecules, 298.15 K, ±0.02 eV)**

Bond dissociation enthalpy:

| substituent | molecule | product | bond dissociation enthalpy (eV) |
| --- | --- | --- | --- |
| 4-aminophenyl | Nc1ccc(C(C[SiH3])N=O)cc1 | Nc1ccc([CH]N=O)cc1 + [CH2][SiH3] | 2.293 |
| 4-pyridyl | O=NC(C[SiH3])c1ccncc1 | O=N[CH]c1ccncc1 + [CH2][SiH3] | 2.370 |
| 2-thienyl | O=NC(C[SiH3])c1cccs1 | O=N[CH]c1cccs1 + [CH2][SiH3] | 2.399 |
| mercapto | O=NC(S)C[SiH3] | O=N[CH]S + [CH2][SiH3] | 2.444 |
| methyl | CC(C[SiH3])N=O | C[CH]N=O + [CH2][SiH3] | 2.447 |
| H | O=NCC[SiH3] | [CH2]N=O + [CH2][SiH3] | 2.514 |
| chloromethyl | O=NC(C[SiH3])CCl | O=N[CH]CCl + [CH2][SiH3] | 2.526 |
| hydroxy | O=NC(O)C[SiH3] | O=N[CH]O + [CH2][SiH3] | 2.660 |

| substituent | molecule | product | bond dissociation enthalpy (eV) |
| --- | --- | --- | --- |
| methylthio | CSCOc1cccc(C(C)C)c1 | CSCOc1[c]ccc(C(C)C)c1 + [H] | 4.879 |
| methyl | CCOc1cccc(C(C)C)c1 | CCOc1[c]ccc(C(C)C)c1 + [H] | 4.891 |
| ethyl | CCCOc1cccc(C(C)C)c1 | CCCOc1[c]ccc(C(C)C)c1 + [H] | 4.894 |
| hydroxy | CC(C)c1cccc(OCO)c1 | CC(C)c1cc[c]c(OCO)c1 + [H] | 4.901 |
| carbamoyl | CC(C)c1cccc(OCC(N)=O)c1 | CC(C)c1cc[c]c(OCC(N)=O)c1 + [H] | 4.924 |
| fluoro | CC(C)c1cccc(OCF)c1 | CC(C)c1cc[c]c(OCF)c1 + [H] | 4.933 |
| acetyl | CC(=O)COc1cccc(C(C)C)c1 | CC(=O)COc1[c]ccc(C(C)C)c1 + [H] | 4.940 |
| methylsulfonyl | CC(C)c1cccc(OCS(C)(=O)=O)c1 | CC(C)c1cc[c]c(OCS(C)(=O)=O)c1 + [H] | 4.962 |

Proton affinity:

| substituent | molecule | product | proton affinity (eV) |
| --- | --- | --- | --- |
| cyano | N#CN1CCN(C2CC2)CC1 | N#CN1CC[NH+](C2CC2)CC1 | 9.459 |
| mercapto | SN1CCN(C2CC2)CC1 | SN1CC[NH+](C2CC2)CC1 | 9.804 |
| acetoxy | CC(=O)ON1CCN(C2CC2)CC1 | CC(=O)ON1CC[NH+](C2CC2)CC1 | 9.818 |
| methylthio | CSN1CCN(C2CC2)CC1 | CSN1CC[NH+](C2CC2)CC1 | 9.883 |
| hydroxy | ON1CCN(C2CC2)CC1 | ON1CC[NH+](C2CC2)CC1 | 9.890 |
| ethyl | CCN1CCN(C2CC2)CC1 | CCN1CC[NH+](C2CC2)CC1 | 10.023 |
| tert-butyl | CC(C)(C)N1CCN(C2CC2)CC1 | CC(C)(C)N1CC[NH+](C2CC2)CC1 | 10.100 |
| aminomethyl | NCN1CCN(C2CC2)CC1 | NCN1CC[NH+](C2CC2)CC1 | 10.120 |